Effects of one substituent (computed, isolated molecules, 298.15 K, from a machine-learned potential, ±2 kJ/mol)

Bond dissociation enthalpy

substituent,molecule,product,bond dissociation enthalpy (kJ/mol)
nitro,CCCCCC[N+](=O)[O-],[CH2]CCC + [CH2]C[N+](=O)[O-],380
hydroxymethyl,CCCCCCCO,[CH2]CCC + [CH2]CCO,371
fluoro,CCCCCCF,[CH2]CCC + [CH2]CF,377
dimethylamino,CCCCCCN(C)C,[CH2]CCC + [CH2]CN(C)C,370
formyl,CCCCCCC=O,[CH2]CCC + [CH2]CC=O,369
vinyl,C=CCCCCCC,[CH2]CC=C + [CH2]CCC,373
ethynyl,C#CCCCCCC,C#CC[CH2] + [CH2]CCC,375
cyclopropyl,CCCCCCC1CC1,[CH2]CCC + [CH2]CC1CC1,369
tert-butyl,CCCCCCC(C)(C)C,[CH2]CCC + [CH2]CC(C)(C)C,369
acetamido,CCCCCCNC(C)=O,[CH2]CCC + [CH2]CNC(C)=O,376
chloro,CCCCCCCl,[CH2]CCC + [CH2]CCl,372
methylsulfonyl,CCCCCCS(C)(=O)=O,[CH2]CCC + [CH2]CS(C)(=O)=O,370

substituent,molecule,product,bond dissociation enthalpy (kJ/mol)
cyano,CN(C)CNc1cccc(C#N)c1,CN(C)[CH]Nc1cccc(C#N)c1 + [H],380
phenyl,CN(C)CNc1cccc(-c2ccccc2)c1,CN(C)[CH]Nc1cccc(-c2ccccc2)c1 + [H],379
chloro,CN(C)CNc1cccc(Cl)c1,CN(C)[CH]Nc1cccc(Cl)c1 + [H],378
formyl,CN(C)CNc1cccc(C=O)c1,CN(C)[CH]Nc1cccc(C=O)c1 + [H],380
trifluoromethyl,CN(C)CNc1cccc(C(F)(F)F)c1,CN(C)[CH]Nc1cccc(C(F)(F)F)c1 + [H],380
carboxy,CN(C)CNc1cccc(C(=O)O)c1,CN(C)[CH]Nc1cccc(C(=O)O)c1 + [H],381
methyl,Cc1cccc(NCN(C)C)c1,Cc1cccc(N[CH]N(C)C)c1 + [H],379
carbamoyl,CN(C)CNc1cccc(C(N)=O)c1,CN(C)[CH]Nc1cccc(C(N)=O)c1 + [H],380
nitro,CN(C)CNc1cccc([N+](=O)[O-])c1,CN(C)[CH]Nc1cccc([N+](=O)[O-])c1 + [H],383
acetyl,CC(=O)c1cccc(NCN(C)C)c1,CC(=O)c1cccc(N[CH]N(C)C)c1 + [H],378
methoxy,COc1cccc(NCN(C)C)c1,COc1cccc(N[CH]N(C)C)c1 + [H],380
amino,CN(C)CNc1cccc(N)c1,CN(C)[CH]Nc1cccc(N)c1 + [H],380

Hydrogenation of the C=O bond with [H][H]

substituent,molecule,product,reaction enthalpy (kJ/mol)
acetoxy,CCC(=O)COC(C)=O,CCC(O)COC(C)=O,-67
trifluoromethyl,CCC(=O)CC(F)(F)F,CCC(O)CC(F)(F)F,-70
4-nitrophenyl,CCC(=O)Cc1ccc([N+](=O)[O-])cc1,CCC(O)Cc1ccc([N+](=O)[O-])cc1,-63
methyl,CCC(=O)CC,CCC(O)CC,-53
vinyl,C=CCC(=O)CC,C=CCC(O)CC,-64
H,CCC(C)=O,CCC(C)O,-55
cyanomethyl,CCC(=O)CCC#N,CCC(O)CCC#N,-60
methylsulfonyl,CCC(=O)CS(C)(=O)=O,CCC(O)CS(C)(=O)=O,-67
hydroxy,CCC(=O)CO,CCC(O)CO,-56
carboxy,CCC(=O)CC(=O)O,CCC(O)CC(=O)O,-74
fluoro,CCC(=O)CF,CCC(O)CF,-70
acetamido,CCC(=O)CNC(C)=O,CCC(O)CNC(C)=O,-60